**Computed reaction enthalpies from bond strengths (isolated molecules, 298.15 K, bond dissociation enthalpies in kJ/mol, machine-learned potential, ±2 kJ/mol)**

C=CN1CCC([N+](=O)[O-])C1 + hydrogen bromide, Br → C=CBr + O=[N+]([O-])C1CCNC1: ΔH 38.1 kJ/mol
  broken: C-N in C=CN1CCC([N+](=O)[O-])C1 394.9, Br-H in hydrogen bromide, Br 364.7
  formed: C-Br in C=CBr 333.9, N-H in O=[N+]([O-])C1CCNC1 387.6

CC(=O)C1CCN(C(N)=O)C1 + water, O → hydroxylamine, NO + CC(=O)C1CCN(C=O)C1: ΔH 243.3 kJ/mol
  broken: N-C in CC(=O)C1CCN(C(N)=O)C1 407.4, O-H in water, O 496.4
  formed: N-O in hydroxylamine, NO 265.9, C-H in CC(=O)C1CCN(C=O)C1 394.6